Calculated conformers (isolated molecules, atoms numbered as in the SMILES, hydrogens last, ±0.004 eV):

**FC(F)c1nc2c([nH]1)CO[C@@H](Cl)[C@H]2C[C@H]1CCSS1**

conformer: shape | ΔE (eV)
1: F1-C2-C4-N5 -124°; C11-C13-C14-C15 -54°; C13-C14-C15-C16 -177° | 0.000
2: F1-C2-C4-N5 -118°; C11-C13-C14-C15 -54°; C13-C14-C15-C16 179° | 0.005
3: F1-C2-C4-N5 116°; C11-C13-C14-C15 -54°; C13-C14-C15-C16 -175° | 0.012
4: F1-C2-C4-N5 -103°; C11-C13-C14-C15 -164°; C13-C14-C15-C16 62° | 0.038
5: F1-C2-C4-N5 141°; C11-C13-C14-C15 -166°; C13-C14-C15-C16 64° | 0.074

**CP(C)/C=C\[C@@H](C=O)Oc1ccccc1**

1: C1-P2-C4-C5 -103°; C4-C5-C6-C7 99°; C5-C6-C7-O8 -65°; C5-C6-O9-C10 75°; C6-O9-C10-C11 5° | 0.000
2: C1-P2-C4-C5 155°; C4-C5-C6-C7 95°; C5-C6-C7-O8 -82°; C5-C6-O9-C10 173°; C6-O9-C10-C11 -3° | 0.028
3: C1-P2-C4-C5 -123°; C4-C5-C6-C7 89°; C5-C6-C7-O8 111°; C5-C6-O9-C10 168°; C6-O9-C10-C11 -180° | 0.102

**C#CCNC(=O)c1cccc(OC(C)=O)c1**

1: C2-C3-N4-C5 -175°; C3-N4-C5-O6 4°; N4-C5-C7-C8 156°; C10-C11-O12-C13 -130°; C11-O12-C13-C14 179° | 0.000
2: C2-C3-N4-C5 103°; C3-N4-C5-O6 7°; N4-C5-C7-C8 154°; C10-C11-O12-C13 -133°; C11-O12-C13-C14 178° | 0.016
3: C2-C3-N4-C5 -176°; C3-N4-C5-O6 4°; N4-C5-C7-C8 -21°; C10-C11-O12-C13 -60°; C11-O12-C13-C14 -180° | 0.023
4: C2-C3-N4-C5 179°; C3-N4-C5-O6 -4°; N4-C5-C7-C8 23°; C10-C11-O12-C13 -89°; C11-O12-C13-C14 -180° | 0.026

**N[C@@H]1C[N@@]1B(O)O**

1: H8-N1-C2-C3 35°; C3-N4-B5-O6 -41°; N4-B5-O6-H13 -175°; N4-B5-O7-H14 1° | 0.000
2: H8-N1-C2-C3 -97°; C3-N4-B5-O6 124°; N4-B5-O6-H13 174°; N4-B5-O7-H14 -1° | 0.037
3: H8-N1-C2-C3 153°; C3-N4-B5-O6 143°; N4-B5-O6-H13 3°; N4-B5-O7-H14 -174° | 0.073

**CCC(=O)CC(=O)C(C)(C)C**

1: C1-C2-C3-O4 8°; C2-C3-C5-C6 82°; C3-C5-C6-O7 -70°; C5-C6-C8-C9 63° | 0.000
2: C1-C2-C3-O4 9°; C2-C3-C5-C6 73°; C3-C5-C6-O7 -103°; C5-C6-C8-C9 26° | 0.031
3: C1-C2-C3-O4 -6°; C2-C3-C5-C6 -73°; C3-C5-C6-O7 -11°; C5-C6-C8-C9 162° | 0.047
4: C1-C2-C3-O4 96°; C2-C3-C5-C6 -75°; C3-C5-C6-O7 74°; C5-C6-C8-C9 55° | 0.049

**C#C[C@@H]1CC[C@H](c2ccc(OC)cc2)C1=O**

1: C5-C6-C7-C8 114°; C9-C10-O11-C12 1° | 0.000
2: C5-C6-C7-C8 111°; C9-C10-O11-C12 179° | 0.005
3: C5-C6-C7-C8 73°; C9-C10-O11-C12 180° | 0.034
4: C5-C6-C7-C8 179°; C9-C10-O11-C12 -180° | 0.036
5: C5-C6-C7-C8 78°; C9-C10-O11-C12 0° | 0.047